# Reaction energies, calculated (isolated molecules, 298.15 K, ±2 to 5 kJ/mol)

reaction                                                                                                                           ΔH (kJ/mol)  ΔG (kJ/mol)
C=Cc1cc(O)c(C(=O)c2cncs2)c([N+](=O)[O-])n1 + CO (methanol) → C=Cc1cc(O)c(C(O)(OC)c2cncs2)c([N+](=O)[O-])n1                         -21          35
C=Cc1cc(O)c(C(=O)c2cncs2)c([N+](=O)[O-])n1 + CN (methylamine) → C=Cc1cc(O)c(C(=NC)c2cncs2)c([N+](=O)[O-])n1 + O (water)            -19          -12
C=Cc1cc(O)c(C(=O)c2cncs2)c([N+](=O)[O-])n1 + O (water) → CC(O)c1cc(O)c(C(=O)c2cncs2)c([N+](=O)[O-])n1                              -47          2
C=Cc1cc(O)c(C(=O)c2cncs2)c([N+](=O)[O-])n1 + [H][H] (hydrogen) → C=Cc1cc(O)c(C(O)c2cncs2)c([N+](=O)[O-])n1                         -54          -17
C=Cc1cc(OC(=O)c2ccncn2)oc1C#N + O (water) → CC(O)c1cc(OC(=O)c2ccncn2)oc1C#N                                                        -36          10
C=Cc1cc(OC(=O)c2ccncn2)oc1C#N + O (water) → C=Cc1cc(OC(=O)c2ccncn2)oc1C(N)=O                                                       -94          -48
C=Cc1cc(OC(=O)c2ccncn2)oc1C#N + C=CC=C (1,3-butadiene) → N#Cc1oc(OC(=O)c2ccncn2)cc1C1CC=CCC1                                       -159         -96
C=Cc1cc(OC(C)[N+](=O)[O-])c(C=O)nn1 + Cl (hydrogen chloride) → CC(Oc1cc(CCCl)nnc1C=O)[N+](=O)[O-]                                  -56          -10
C=Cc1cc(OC(C)[N+](=O)[O-])c(C=O)nn1 + OO (hydrogen peroxide) → C=Cc1cc(OC(C)[N+](=O)[O-])c(C(=O)O)nn1 + O (water)                  -367         -360
C=Cc1cc(OC(C)[N+](=O)[O-])c(C=O)nn1 + ClCl (chlorine) → C=Cc1nnc(C=O)c(OC(C)[N+](=O)[O-])c1Cl + Cl (hydrogen chloride)             -102         -98
C=Cc1cc(OC(C)[N+](=O)[O-])c(C=O)nn1 + [H][H] (hydrogen) → CCc1cc(OC(C)[N+](=O)[O-])c(C=O)nn1                                       -122         -86
C=Cc1cc(OC)ccc1[Si](C)(CC)COC + Cl (hydrogen chloride) → CC[Si](C)(COC)c1ccc(OC)cc1C(C)Cl                                          -63          -16
C=Cc1cc(OC)ccc1[Si](C)(CC)COC + O[N+](=O)[O-] (nitric acid) → C=Cc1c([Si](C)(CC)COC)ccc(OC)c1[N+](=O)[O-] + O (water)              -99          -94
C=Cc1cc(OC)ccc1[Si](C)(CC)COC + Br (hydrogen bromide) → CC[Si](C)(COC)c1ccc(OC)cc1C(C)Br                                           -76          -27
C=Cc1cc(OC)ccc1[Si](C)(CC)COC + O (water) → CC[Si](C)(COC)c1ccc(OC)cc1CCO                                                          -32          18
C=Cc1cc(S)cc(NC(C)=O)c1C + Cl (hydrogen chloride) → CC(=O)Nc1cc(S)cc(CCCl)c1C                                                      -58          -12
C=Cc1cc(S)cc(NC(C)=O)c1C + C (methane) → C=Cc1cc(S)cc(NC=O)c1C + CC (ethane)                                                       36           35
C=Cc1cc(S)cc(NC(C)=O)c1C + Br (hydrogen bromide) → CC(=O)Nc1cc(S)cc(CCBr)c1C                                                       -67          -21
C=Cc1cc(S)cc(NC(C)=O)c1C + ClCl (chlorine) → C=Cc1c(C)c(NC(C)=O)cc(S)c1Cl + Cl (hydrogen chloride)                                 -115         -109
C=Cc1cc(S)cnn1 + BrBr (bromine) → Sc1cnnc(C(Br)CBr)c1                                                                              -108         -60
C=Cc1cc(S)cnn1 + O (water) → OCCc1cc(S)cnn1                                                                                        -42          7
C=Cc1cc(S)cnn1 + C=CC=C (1,3-butadiene) → Sc1cnnc(C2CC=CCC2)c1                                                                     -162         -100
C=Cc1cc(S)cnn1 + ClCl (chlorine) → C=Cc1nncc(S)c1Cl + Cl (hydrogen chloride)                                                       -117         -114
C=Cc1cc([N+](=O)[O-])ccc1N(C)C + Br (hydrogen bromide) → CC(Br)c1cc([N+](=O)[O-])ccc1N(C)C                                         -66          -20
C=Cc1cc([N+](=O)[O-])ccc1N(C)C + ClCl (chlorine) → C=Cc1cc([N+](=O)[O-])c(Cl)cc1N(C)C + Cl (hydrogen chloride)                     -94          -92
C=Cc1cc([N+](=O)[O-])ccc1N(C)C + O (water) → CN(C)c1ccc([N+](=O)[O-])cc1CCO                                                        -30          18
C=Cc1cc([N+](=O)[O-])ccc1N(C)C + Cl (hydrogen chloride) → CC(Cl)c1cc([N+](=O)[O-])ccc1N(C)C                                        -56          -11
C=Cc1cc2c(F)oc(C#N)c2cn1 + Br (hydrogen bromide) → N#Cc1oc(F)c2cc(CCBr)ncc12                                                       -63          -17
C=Cc1cc2c(F)oc(C#N)c2cn1 + BrBr (bromine) → N#Cc1oc(F)c2cc(C(Br)CBr)ncc12                                                          -109         -59
C=Cc1cc2c(F)oc(C#N)c2cn1 + Br (hydrogen bromide) → CC(Br)c1cc2c(F)oc(C#N)c2cn1                                                     -63          -18
C=Cc1cc2c(F)oc(C#N)c2cn1 + C (methane) → C#N (hydrogen cyanide) + C=Cc1cc2c(F)oc(C)c2cn1                                           12           9
C=Cc1cc2c([nH]1)CC2 + Cl (hydrogen chloride) → ClCCc1cc2c([nH]1)CC2                                                                -49          -4
C=Cc1cc2c([nH]1)CC2 + C=CC=C (1,3-butadiene) → C1=CCC(c2cc3c([nH]2)CC3)CC1                                                         -150         -87
C=Cc1cc2c([nH]1)CC2 + Br (hydrogen bromide) → CC(Br)c1cc2c([nH]1)CC2                                                               -65          -20
C=Cc1cc2c([nH]1)CC2 + O (water) → OCCc1cc2c([nH]1)CC2                                                                              -27          19
C=Cc1cc[nH]c1 + Cl (hydrogen chloride) → ClCCc1cc[nH]c1                                                                            -51          -9
C=Cc1cc[nH]c1 + BrBr (bromine) → BrCC(Br)c1cc[nH]c1                                                                                -112         -66
C=Cc1cc[nH]c1 + [H][H] (hydrogen) → CCc1cc[nH]c1                                                                                   -112         -77
C=Cc1cc[nH]c1 + O (water) → OCCc1cc[nH]c1                                                                                          -27          19
C=Cc1ccc(C(C)=O)nc1F + Br (hydrogen bromide) → CC(=O)c1ccc(C(C)Br)c(F)n1                                                           -65          -19
C=Cc1ccc(C(C)=O)nc1F + ClCl (chlorine) → C=Cc1ccc(C(=O)CCl)nc1F + Cl (hydrogen chloride)                                           -101         -98
C=Cc1ccc(C(C)=O)nc1F + CN (methylamine) → C=Cc1ccc(C(C)=NC)nc1F + O (water)                                                        -7           -3
C=Cc1ccc(C(C)=O)nc1F + O (water) → CC(=O)c1ccc(CCO)c(F)n1                                                                          -33          14
C=Cc1ccc(CCn2nnc(CC)n2)c(C(C)(C)C)c1 + [H][H] (hydrogen) → CCc1ccc(CCn2nnc(CC)n2)c(C(C)(C)C)c1                                     -117         -81
C=Cc1ccc(CCn2nnc(CC)n2)c(C(C)(C)C)c1 + O (water) → CCc1nnn(CCc2ccc(CCO)cc2C(C)(C)C)n1                                              -27          21
C=Cc1ccc(CCn2nnc(CC)n2)c(C(C)(C)C)c1 + C=CC=C (1,3-butadiene) → CCc1nnn(CCc2ccc(C3CC=CCC3)cc2C(C)(C)C)n1                           -158         -93
C=Cc1ccc(CCn2nnc(CC)n2)c(C(C)(C)C)c1 + O[N+](=O)[O-] (nitric acid) → C=Cc1cc(C(C)(C)C)c(CCn2nnc(CC)n2)cc1[N+](=O)[O-] + O (water)  -113         -105